Electron affinities of radicals (computed, isolated molecules, 298.15 K, ±0.6 kcal/mol)

radical                       anion                          electron affinity (kcal/mol)
[CH2]C(=O)NC1CCCC(N)N1        [CH2-]C(=O)NC1CCCC(N)N1        38.9
CC(=O)NC1CCCC([NH])N1         CC(=O)NC1CCCC([NH-])N1         33.5
CC(=O)NC1CCCC(N)[N]1          CC(=O)NC1CCCC(N)[N-]1          35.1
[CH2]C(=O)NC1CCCC(NC(C)=O)N1  [CH2-]C(=O)NC1CCCC(NC(C)=O)N1  43.6
CC(=O)[N]C1CCCC(NC(C)=O)N1    CC(=O)[N-]C1CCCC(NC(C)=O)N1    73.6
CC(=O)NC1CCCC(NC(C)=O)[N]1    CC(=O)NC1CCCC(NC(C)=O)[N-]1    41.9